Effects of one substituent, calculated (isolated molecules, 298.15 K, machine-learned potential, ±0.6 kcal/mol)

Bond dissociation enthalpy

substituent	molecule	product	bond dissociation enthalpy (kcal/mol)
aminomethyl	CC(=O)Cc1ccc(CN)cc1	CC(=O)Cc1[c]cc(CN)cc1 + [H]	112.3
methoxy	COc1ccc(CC(C)=O)cc1	COc1c[c]c(CC(C)=O)cc1 + [H]	112.6
H	CC(=O)Cc1ccccc1	CC(=O)Cc1[c]cccc1 + [H]	112.6
bromo	CC(=O)Cc1ccc(Br)cc1	CC(=O)Cc1[c]cc(Br)cc1 + [H]	112.7
trifluoromethyl	CC(=O)Cc1ccc(C(F)(F)F)cc1	CC(=O)Cc1[c]cc(C(F)(F)F)cc1 + [H]	113.3
methoxycarbonyl	COC(=O)c1ccc(CC(C)=O)cc1	COC(=O)c1c[c]c(CC(C)=O)cc1 + [H]	113.6

Proton affinity

substituent	molecule	product	proton affinity (kcal/mol)
methylsulfonyl	CS(=O)(=O)c1cccc(C(=O)OC[N+](=O)[O-])c1	CS(=O)(=O)c1cccc(C(=[OH+])OC[N+](=O)[O-])c1	187.7
fluoro	O=C(OC[N+](=O)[O-])c1cccc(F)c1	O=[N+]([O-])COC(=[OH+])c1cccc(F)c1	190.0
carbamoyl	NC(=O)c1cccc(C(=O)OC[N+](=O)[O-])c1	NC(=O)c1cccc(C(=[OH+])OC[N+](=O)[O-])c1	192.3
methoxycarbonyl	COC(=O)c1cccc(C(=O)OC[N+](=O)[O-])c1	COC(=O)c1cccc(C(=[OH+])OC[N+](=O)[O-])c1	192.9
acetoxy	CC(=O)Oc1cccc(C(=O)OC[N+](=O)[O-])c1	CC(=O)Oc1cccc(C(=[OH+])OC[N+](=O)[O-])c1	194.2
methylthio	CSc1cccc(C(=O)OC[N+](=O)[O-])c1	CSc1cccc(C(=[OH+])OC[N+](=O)[O-])c1	194.3
cyclopropyl	O=C(OC[N+](=O)[O-])c1cccc(C2CC2)c1	O=[N+]([O-])COC(=[OH+])c1cccc(C2CC2)c1	194.5
aminomethyl	NCc1cccc(C(=O)OC[N+](=O)[O-])c1	NCc1cccc(C(=[OH+])OC[N+](=O)[O-])c1	196.8